Proton affinities, calculated (gas phase, 298.15 K, ±0.4 kcal/mol)

**C#CS(C)=O**

| ion formed | atom | proton affinity (kcal/mol) |
| --- | --- | --- |
| C#CS(C)=[OH+] | O | 204.2 |

**CC1CCCC(CO)O1**

| ion formed | atom | proton affinity (kcal/mol) |
| --- | --- | --- |
| CC1CCCC(CO)[OH+]1 | O | 207.7 |